Distorted molecules: calculated positions (Å) and forces (eV/Å, ±0.009); atoms in the order of the SMILES, hydrogens last

**C/N=C(/CCN)SC**

Energy above the relaxed shape: 0.348 eV

Positions:
C1 -1.642 -1.668 -1.674
N2 -1.427 -0.377 -0.996
C3 -0.306 -0.051 -0.624
C4 -0.079 1.221 0.062
C5 -0.049 1.040 1.617
N6 -1.272 0.569 2.180
S7 1.102 -1.212 -0.830
C8 2.573 -0.221 -0.453
H9 -2.626 -1.755 -2.016
H10 -0.893 -1.819 -2.483
H11 -1.461 -2.469 -0.933
H12 0.855 1.712 -0.226
H13 -0.878 1.886 -0.192
H14 0.262 2.003 2.090
H15 0.748 0.328 1.860
H16 -1.606 -0.337 1.744
H17 -2.047 1.251 2.013
H18 3.427 -0.850 -0.548
H19 2.592 0.201 0.594
H20 2.693 0.610 -1.139

Forces:
C1 2.269 0.026 1.144
N2 -3.145 -1.246 -1.482
C3 3.086 -0.373 0.242
C4 1.038 0.841 1.323
C5 0.890 0.390 -0.681
N6 -2.223 -0.659 -0.146
S7 -0.026 0.511 0.218
C8 -0.526 1.097 1.254
H9 -1.339 0.081 -0.606
H10 -0.579 0.149 0.315
H11 -0.111 0.154 -0.322
H12 -0.086 -0.207 -0.136
H13 -0.561 0.354 -0.156
H14 -0.455 -0.639 -0.350
H15 -0.151 0.035 0.001
H16 0.747 1.570 0.584
H17 1.012 -0.863 0.159
H18 0.490 -0.661 -0.145
H19 -0.225 -0.576 -1.049
H20 -0.108 0.016 -0.168

**COc1ccc(C[C@H](CO)SC)cc1**

Energy above the relaxed shape: 6.910 eV

Positions:
C1 -3.414 3.132 2.153
O2 -3.459 1.977 1.303
C3 -2.455 1.581 0.787
C4 -2.711 0.405 0.086
C5 -1.621 -0.300 -0.817
C6 -0.225 0.467 -0.676
C7 0.730 -0.197 -1.603
C8 1.419 -1.241 -0.829
C9 1.865 -0.940 0.543
O10 2.972 0.117 0.363
S11 2.619 -2.047 -1.883
C12 3.032 -3.696 -0.884
C13 -0.295 1.593 -0.049
C14 -1.325 2.086 0.678
H15 -4.492 3.399 2.610
H16 -3.110 3.948 1.532
H17 -2.628 2.992 2.969
H18 -3.575 0.039 -0.078
H19 -1.824 -1.198 -1.219
H20 0.388 -0.631 -2.605
H21 1.549 0.372 -1.679
H22 0.725 -2.131 -0.554
H23 1.201 -0.568 1.144
H24 2.420 -1.794 1.042
H25 3.518 -0.376 -0.262
H26 3.391 -3.510 -0.036
H27 2.064 -4.251 -0.738
H28 3.600 -4.339 -1.504
H29 0.699 1.990 -0.022
H30 -1.159 3.083 1.204

Forces:
C1 -1.030 0.073 1.545
O2 -9.173 4.615 6.238
C3 -0.355 -7.426 -4.621
C4 9.509 -2.415 -4.211
C5 0.120 8.310 6.707
C6 -6.659 -6.946 -4.711
C7 -1.013 -1.116 0.345
C8 -2.368 -5.645 1.541
C9 7.707 -0.413 -2.711
O10 -1.481 -1.222 0.649
S11 1.500 -1.856 0.612
C12 -5.620 -0.335 -6.880
C13 3.609 1.597 0.661
C14 6.728 7.158 2.102
H15 2.552 -1.137 -1.164
H16 0.150 0.810 -0.188
H17 -1.214 0.104 -0.898
H18 -6.251 -2.292 -0.357
H19 -0.458 -2.868 -1.685
H20 0.090 1.047 1.593
H21 2.756 3.237 -1.590
H22 0.260 1.141 -0.838
H23 -3.856 2.193 3.193
H24 -1.078 0.656 -0.656
H25 0.336 0.380 -0.034
H26 3.318 1.707 6.613
H27 0.674 0.771 -0.174
H28 0.899 -0.108 -0.612
H29 0.262 1.368 0.320
H30 0.086 -1.387 -0.790

**C[S@](=O)[C@H](O)c1ccccc1**

Energy above the relaxed shape: 2.909 eV

Positions:
C1 1.457 -1.872 0.191
S2 1.644 -1.137 -1.433
O3 3.114 -0.947 -1.630
C4 1.122 0.599 -0.995
O5 2.156 1.134 -0.240
C6 -0.190 0.621 -0.283
C7 -0.266 0.934 1.072
C8 -1.496 0.903 1.722
C9 -2.650 0.554 1.028
C10 -2.305 0.322 -0.163
C11 -1.349 0.282 -0.980
H12 0.399 -1.993 0.416
H13 1.948 -1.237 0.925
H14 1.947 -2.840 0.133
H15 1.045 1.074 -1.979
H16 2.972 0.760 -0.619
H17 0.634 1.208 1.600
H18 -1.553 1.154 2.771
H19 -3.602 0.532 1.536
H20 -3.468 -0.022 -0.873
H21 -1.291 0.048 -2.036

Forces:
C1 0.010 -0.017 0.006
S2 0.020 0.001 -0.009
O3 -0.046 -0.007 0.002
C4 0.133 0.055 0.189
O5 0.045 0.001 -0.040
C6 1.611 0.149 -0.419
C7 0.103 0.028 0.053
C8 0.312 0.425 1.548
C9 0.985 1.855 7.156
C10 -12.748 -3.810 -7.717
C11 7.088 0.552 -2.325
H12 0.002 -0.005 0.001
H13 0.002 0.007 -0.006
H14 -0.007 0.008 0.002
H15 -0.008 0.008 -0.003
H16 0.021 0.009 0.001
H17 -0.018 -0.002 -0.005
H18 0.172 0.063 0.132
H19 -0.031 -0.147 -0.563
H20 2.905 0.854 1.771
H21 -0.552 -0.025 0.225

**N#Cc1ccc(C2=C[C@H]2[C@H]2CO2)cc1**

Energy above the relaxed shape: 0.576 eV

Positions:
N1 -4.359 3.486 -0.741
C2 -3.540 2.688 -0.561
C3 -2.577 1.691 -0.221
C4 -2.818 0.304 -0.424
C5 -1.924 -0.676 -0.154
C6 -0.637 -0.253 0.271
C7 0.401 -1.252 0.530
C8 0.823 -2.457 0.523
C9 1.745 -1.461 1.083
C10 2.927 -0.960 0.322
C11 2.808 -0.375 -0.974
O12 3.066 0.462 0.161
C13 -0.337 1.068 0.389
C14 -1.279 2.023 0.104
H15 -3.872 0.046 -0.777
H16 -2.147 -1.670 -0.296
H17 0.721 -3.537 0.256
H18 1.902 -1.382 2.148
H19 3.901 -1.427 0.627
H20 3.656 -0.419 -1.662
H21 1.874 -0.281 -1.440
H22 0.713 1.360 0.731
H23 -1.058 3.102 0.278

Forces:
N1 0.025 0.060 -0.172
C2 -0.244 -0.126 0.445
C3 0.795 -1.485 -0.981
C4 -3.750 0.783 -0.632
C5 1.776 2.274 0.466
C6 0.086 -2.314 -0.220
C7 -1.875 1.676 -0.146
C8 -0.032 -3.367 -0.758
C9 1.283 1.072 0.247
C10 1.383 -1.041 1.384
C11 1.851 0.302 -0.811
O12 -0.514 0.058 0.063
C13 2.422 1.025 0.813
C14 -0.236 2.637 0.943
H15 1.584 0.189 0.496
H16 -0.415 -1.992 -0.220
H17 0.019 1.338 0.363
H18 -0.084 -0.157 0.401
H19 -0.924 0.350 -0.473
H20 -0.283 -0.111 0.146
H21 -1.271 0.224 -0.393
H22 -1.619 -0.408 -0.629
H23 0.021 -0.990 -0.330